Computed vibrations of C=C/C=C/C1CCC1, C8H12 (isolated molecules, harmonic)

Frequencies (harmonic, cm-1): 55, 102, 158, 171, 194, 339, 376, 398, 525, 646, 658, 785, 801, 864, 913, 917, 939, 950, 955, 974, 993, 1032, 1040, 1100, 1158, 1204, 1213, 1241, 1257, 1257, 1265, 1284, 1292, 1315, 1329, 1373, 1461, 1482, 1491, 1517, 1652, 1706, 3054, 3055, 3062, 3068, 3115, 3118, 3120, 3134, 3141, 3147, 3156, 3243
Zero-point energy: 111.2 kcal/mol
Entropy at 298.15 K (vibrations below 60 cm^-1 counted as 60): 377.7 J/(mol K)
Rotational constants (GHz): 8.399, 0.767, 0.747